Calculated positions (Å), relaxed molecules. Atoms in no particular order

atom x y z
H1 -3.328 1.996 -2.438
C2 0.373 -0.920 0.858
H3 1.026 1.805 2.993
O4 -0.231 -1.764 2.949
C5 -1.071 -0.487 -2.568
H6 1.195 -0.005 4.496
C7 1.163 0.075 0.158
H8 1.826 0.867 -1.691
C9 -2.344 0.075 -2.860
H10 1.452 -0.864 -1.730
C11 0.456 -0.876 2.203
C12 1.123 0.107 -1.354
Si13 1.517 0.424 3.091
C14 -2.479 1.338 -2.363
H15 -0.054 -1.575 3.878
H16 -0.759 -1.476 -2.871
H17 -0.239 -1.630 0.319
H18 -3.119 -0.433 -3.414
O19 1.849 0.888 0.780
C20 -0.263 0.360 -1.863
H21 2.970 0.247 2.965
S22 -1.065 1.849 -1.545

Bonds of each atom but hydrogen, with their lengths:
C2: C7 1.451, C11 1.348, H17 1.081
O4: C11 1.348, H15 0.964
C5: C9 1.422, H16 1.080, C20 1.366
C7: C2 1.451, C12 1.513, O19 1.232
C9: C5 1.422, C14 1.364, H18 1.080
C11: C2 1.348, O4 1.348, Si13 1.898
C12: C7 1.513, H8 1.089, H10 1.092, C20 1.498
Si13: H3 1.469, H6 1.504, C11 1.898, H21 1.469
C14: H1 1.077, C9 1.364, S22 1.712
O19: C7 1.232
C20: C5 1.366, C12 1.498, S22 1.721
S22: C14 1.712, C20 1.721

Double bonds: C2=C11, C7=O19
Aromatic bonds: C5:C9, C5:C20, C9:C14, C14:S22, C20:S22

SMILES: O=C(/C=C(/O)[SiH3])Cc1cccs1

Atoms in the order of the SMILES: O19, C7, C2, C11, O4, Si13, C12, C20, C5, C9, C14, S22


atom x y z
C1 2.715 -0.435 -0.618
H2 -1.272 1.193 3.574
C3 -3.093 0.147 2.930
H4 -3.823 -0.544 3.321
C5 -1.768 0.236 3.593
C6 -1.345 0.281 1.077
H7 3.797 -0.321 -0.552
P8 2.213 -0.314 -2.375
H9 -0.741 -1.615 0.092
H10 -1.801 -1.530 2.228
H11 -1.573 -0.393 4.447
H12 0.735 -2.484 -2.757
H13 2.233 0.314 0.010
C14 -0.277 0.050 -1.110
O15 -1.384 1.499 1.023
H16 -3.476 1.047 2.471
H17 2.457 -1.426 -0.248
H18 1.723 1.753 -3.556
H19 3.244 1.846 -2.677
C20 -0.762 -0.539 -0.013
H21 1.718 2.037 -1.800
H22 -0.062 -0.282 -3.180
C23 0.370 -0.650 -2.241
C24 2.211 1.506 -2.613
H25 -0.335 1.131 -1.171
C26 -1.881 -0.454 2.250
O27 0.175 -2.050 -2.107

Bonds of each atom but hydrogen, with their lengths:
C1: H7 1.090, P8 1.831, H13 1.090, H17 1.089
C3: H4 1.079, C5 1.484, H16 1.080, C26 1.514
C5: H2 1.078, C3 1.484, H11 1.078, C26 1.514
C6: O15 1.220, C20 1.483, C26 1.484
P8: C1 1.831, C23 1.878, C24 1.835
C14: C20 1.336, C23 1.479, H25 1.084
O15: C6 1.220
C20: C6 1.483, H9 1.081, C14 1.336
C23: P8 1.878, C14 1.479, H22 1.097, O27 1.420
C24: P8 1.835, H18 1.090, H19 1.089, H21 1.089
C26: C3 1.514, C5 1.514, C6 1.484, H10 1.079
O27: H12 0.961, C23 1.420

Double bonds: C6=O15, C14=C20

SMILES: CP(C)[C@@H](O)/C=C/C(=O)C1CC1

Atoms in the order of the SMILES: C24, P8, C1, C23, O27, C14, C20, C6, O15, C26, C3, C5


atom x y z
H1 -1.418 -3.690 1.124
H2 -0.260 1.620 0.793
H3 -0.671 2.185 -3.004
C4 -0.481 -1.931 0.308
H5 1.010 1.562 -2.923
C6 1.191 -0.907 1.691
C7 0.461 -0.922 0.504
Cl8 -0.200 -4.085 3.655
C9 0.051 -2.870 2.449
H10 0.711 3.277 -3.295
S11 0.464 2.891 -1.008
C12 0.359 2.413 -2.737
H13 0.448 -0.236 -1.521
H14 1.932 -0.134 1.855
O15 -0.533 3.965 -0.800
O16 -1.983 0.329 -1.537
H17 -1.059 -1.950 -0.605
C18 -1.654 1.195 -0.759
C19 0.665 0.157 -0.528
C20 -0.238 1.359 -0.269
H21 1.707 0.484 -0.513
H22 1.566 -1.867 3.583
H23 -2.374 1.942 -0.399
C24 -0.691 -2.908 1.275
C25 0.995 -1.875 2.667

Bonds of each atom but hydrogen, with their lengths:
C4: C7 1.394, H17 1.081, C24 1.391
C6: C7 1.394, H14 1.083, C25 1.389
C7: C4 1.394, C6 1.394, C19 1.507
Cl8: C9 1.730
C9: Cl8 1.730, C24 1.389, C25 1.389
S11: C12 1.797, O15 1.480, C20 1.840
C12: H3 1.088, H5 1.087, H10 1.087, S11 1.797
O15: S11 1.480
O16: C18 1.210
C18: O16 1.210, C20 1.507, H23 1.098
C19: C7 1.507, H13 1.090, C20 1.526, H21 1.092
C20: H2 1.094, S11 1.840, C18 1.507, C19 1.526
C24: H1 1.078, C4 1.391, C9 1.389
C25: C6 1.389, C9 1.389, H22 1.079

Double bonds: S11=O15, O16=C18
Aromatic bonds: C4:C7, C4:C24, C6:C7, C6:C25, C9:C24, C9:C25

SMILES: C[S@@](=O)[C@@H](C=O)Cc1ccc(Cl)cc1

Atoms in the order of the SMILES: C12, S11, O15, C20, C18, O16, C19, C7, C6, C25, C9, Cl8, C24, C4


atom x y z
H1 0.759 2.087 1.543
H2 -0.617 -2.085 -1.781
O3 1.565 -3.427 -1.252
C4 -0.910 1.619 0.320
H5 0.495 3.192 0.197
O6 1.059 -2.547 0.748
C7 -0.461 -0.513 -0.351
C8 -0.011 2.628 0.986
O9 -0.735 3.471 1.833
C10 0.960 -2.534 -0.450
C11 0.159 -1.535 -1.243
H12 -1.099 -0.868 0.458
H13 -1.664 3.235 1.717
N14 -0.241 0.726 -0.536
O15 -2.110 1.633 0.473
H16 0.797 -1.058 -1.984
H17 2.056 -4.026 -0.676

Bonds of each atom but hydrogen, with their lengths:
O3: C10 1.344, H17 0.965
C4: C8 1.507, N14 1.406, O15 1.210
O6: C10 1.202
C7: C11 1.491, H12 1.090, N14 1.272
C8: H1 1.094, C4 1.507, H5 1.094, O9 1.397
O9: C8 1.397, H13 0.966
C10: O3 1.344, O6 1.202, C11 1.506
C11: H2 1.093, C7 1.491, C10 1.506, H16 1.088
N14: C4 1.406, C7 1.272
O15: C4 1.210

Double bonds: C4=O15, O6=C10, C7=N14

SMILES: O=C(O)C/C=N/C(=O)CO

Atoms in the order of the SMILES: O6, C10, O3, C11, C7, N14, C4, O15, C8, O9


atom x y z
C1 1.059 -0.081 -2.084
C2 -0.273 -0.618 -1.582
H3 -0.557 -1.759 0.276
H4 -0.455 1.472 3.084
C5 1.509 -1.326 -0.212
O6 0.621 1.243 0.683
O7 -1.113 0.158 1.617
O8 2.134 -1.957 0.583
H9 -2.196 1.074 3.048
H10 -0.547 -1.527 -2.109
O11 2.033 -0.858 -1.368
H12 1.213 -0.243 -3.146
H13 1.183 0.970 -1.830
Br14 -1.725 0.617 -1.893
C15 0.029 -0.939 -0.123
C16 -0.098 0.281 0.765
C17 -1.324 1.308 2.452
H18 -1.494 2.187 1.836

Bonds of each atom but hydrogen, with their lengths:
C1: C2 1.521, O11 1.437, H12 1.085, H13 1.088
C2: C1 1.521, H10 1.086, Br14 1.931, C15 1.524
C5: O8 1.192, O11 1.353, C15 1.532
O6: C16 1.204
O7: C16 1.331, C17 1.437
O8: C5 1.192
O11: C1 1.437, C5 1.353
Br14: C2 1.931
C15: C2 1.524, H3 1.084, C5 1.532, C16 1.514
C16: O6 1.204, O7 1.331, C15 1.514
C17: H4 1.087, O7 1.437, H9 1.082, H18 1.087

Double bonds: C5=O8, O6=C16

SMILES: COC(=O)[C@@H]1C(=O)OC[C@@H]1Br

Atoms in the order of the SMILES: C17, O7, C16, O6, C15, C5, O8, O11, C1, C2, Br14


atom x y z
C1 1.752 0.245 1.813
C2 2.325 -0.030 -0.919
H3 2.078 -0.153 2.769
C4 -0.306 1.411 0.769
O5 0.397 2.279 0.303
C6 -1.745 1.190 0.397
O7 -0.465 0.041 2.704
H8 -0.287 -1.607 -2.635
H9 1.401 0.422 -1.268
H10 2.703 -0.716 -1.675
C11 0.274 0.500 1.861
H12 -2.029 1.952 -0.324
H13 -1.672 -0.963 0.554
S14 2.063 -1.030 0.557
H15 -1.973 -1.918 -2.172
H16 2.307 1.143 1.556
H17 -0.650 -2.315 -1.046
H18 -2.949 -0.353 -0.515
C19 -1.914 -0.199 -0.192
C20 -0.990 -1.608 -1.808
O21 -1.032 -0.296 -1.290
H22 -2.362 1.274 1.292
H23 3.075 0.733 -0.726

Bonds of each atom but hydrogen, with their lengths:
C1: H3 1.086, C11 1.501, S14 1.817, H16 1.086
C2: H9 1.086, H10 1.089, S14 1.802, H23 1.087
C4: O5 1.210, C6 1.503, C11 1.536
O5: C4 1.210
C6: C4 1.503, H12 1.087, C19 1.518, H22 1.090
O7: C11 1.211
C11: C1 1.501, C4 1.536, O7 1.211
S14: C1 1.817, C2 1.802
C19: C6 1.518, H13 1.095, H18 1.095, O21 1.412
C20: H8 1.085, H15 1.093, H17 1.094, O21 1.411
O21: C19 1.412, C20 1.411

Double bonds: C4=O5, O7=C11

SMILES: COCCC(=O)C(=O)CSC

Atoms in the order of the SMILES: C20, O21, C19, C6, C4, O5, C11, O7, C1, S14, C2


atom x y z
H1 -0.487 1.188 -1.437
C2 -2.884 2.560 -2.392
C3 -0.488 0.501 -0.598
H4 2.459 -2.434 0.249
H5 0.598 -0.547 1.820
C6 -2.959 0.918 -0.295
C7 -1.638 0.283 0.049
H8 1.820 0.937 -1.777
C9 2.152 -1.787 1.064
H10 0.055 -1.819 0.748
H11 2.864 -0.176 -0.732
C12 1.890 0.232 -0.961
H13 3.862 -2.217 2.218
H14 -3.697 0.135 -0.485
H15 -1.670 -0.393 0.895
H16 -3.328 1.470 0.573
C17 0.846 -1.077 0.896
H18 -2.860 3.216 -3.227
H19 2.656 -1.030 2.962
C20 -2.922 1.819 -1.445
C21 0.799 -0.105 -0.258
C22 2.932 -1.673 2.137

Bonds of each atom but hydrogen, with their lengths:
C2: H18 1.062, C20 1.203
C3: H1 1.084, C7 1.337, C21 1.463
C6: C7 1.506, H14 1.093, H16 1.093, C20 1.461
C7: C3 1.337, C6 1.506, H15 1.083
C9: H4 1.085, C17 1.496, C22 1.331
C12: H8 1.081, H11 1.081, C21 1.341
C17: H5 1.094, C9 1.496, H10 1.095, C21 1.510
C20: C2 1.203, C6 1.461
C21: C3 1.463, C12 1.341, C17 1.510
C22: C9 1.331, H13 1.080, H19 1.082

Double bonds: C3=C7, C9=C22, C12=C21
Triple bond: C2#C20

SMILES: C#CC/C=C/C(=C)CC=C

Atoms in the order of the SMILES: C2, C20, C6, C7, C3, C21, C12, C17, C9, C22


atom x y z
H1 -0.418 -1.001 -2.165
C2 0.338 0.083 1.089
H3 -2.058 1.004 -2.341
C4 0.911 0.921 1.968
H5 0.758 -0.226 -3.246
H6 -1.096 2.981 0.336
H7 1.141 2.937 1.268
C8 0.477 -0.379 -2.203
C9 1.541 -3.632 1.069
C10 0.270 -3.624 0.570
H11 2.193 -4.475 1.220
H12 0.210 2.820 2.756
C13 -0.280 -2.317 0.511
C14 -0.607 0.831 0.173
C15 0.576 -1.348 0.973
P16 0.219 1.270 -1.439
H17 -1.715 1.964 1.638
H18 -1.274 -2.096 0.152
H19 -1.006 1.937 -3.423
H20 1.291 -0.902 -1.706
C21 -0.867 2.125 0.970
H22 -0.252 -4.517 0.259
H23 1.650 0.627 2.701
C24 0.408 2.327 1.805
H25 -1.526 0.274 -0.033
S26 2.072 -2.052 1.463
C27 -1.280 1.768 -2.381
H28 -1.678 2.702 -1.987

Bonds of each atom but hydrogen, with their lengths:
C2: C4 1.343, C14 1.514, C15 1.455
C4: C2 1.343, H23 1.082, C24 1.502
C8: H1 1.091, H5 1.091, P16 1.836, H20 1.088
C9: C10 1.365, H11 1.076, S26 1.713
C10: C9 1.365, C13 1.419, H22 1.080
C13: C10 1.419, C15 1.373, H18 1.080
C14: C2 1.514, P16 1.864, C21 1.542, H25 1.094
C15: C2 1.455, C13 1.373, S26 1.724
P16: C8 1.836, C14 1.864, C27 1.839
C21: H6 1.090, C14 1.542, H17 1.091, C24 1.537
C24: C4 1.502, H7 1.094, H12 1.089, C21 1.537
S26: C9 1.713, C15 1.724
C27: H3 1.091, P16 1.839, H19 1.091, H28 1.089

Double bond: C2=C4
Aromatic bonds: C9:C10, C9:S26, C10:C13, C13:C15, C15:S26

SMILES: CP(C)[C@@H]1CCC=C1c1cccs1

Atoms in the order of the SMILES: C8, P16, C27, C14, C21, C24, C4, C2, C15, C13, C10, C9, S26